## Conformers of CN(c1ccoc1)c1csc(N)c1, computed (gas phase, atoms numbered as in the SMILES, hydrogens last, from a machine-learned potential, ±0.4 kJ/mol)

| conformer | shape | energy above the lowest (kJ/mol) |
| --- | --- | --- |
| 1 | C1-N2-C3-C4 56°; C1-N2-C8-C9 4°; S10-C11-N12-H21 -164° | 0.00 |
| 2 | C1-N2-C3-C4 171°; C1-N2-C8-C9 122°; S10-C11-N12-H21 38° | 0.36 |
| 3 | C1-N2-C3-C4 57°; C1-N2-C8-C9 5°; S10-C11-N12-H21 46° | 0.49 |
| 4 | C1-N2-C3-C4 -153°; C1-N2-C8-C9 18°; S10-C11-N12-H21 -165° | 4.57 |
| 5 | C1-N2-C3-C4 -19°; C1-N2-C8-C9 160°; S10-C11-N12-H21 28° | 11.15 |